Computed geometry (gas phase, Å, at the energy minimum)

20
C9H9NO
O -0.717 0.278 -3.171
H 0.762 -2.442 -3.318
H -0.841 2.602 4.554
H -2.283 2.906 3.585
C 0.120 -0.489 -2.722
C -1.024 1.397 2.838
H 0.629 -1.254 -4.636
C 0.044 0.070 0.840
N -0.340 0.274 -0.451
H 1.990 -1.194 -3.490
C -0.532 0.786 1.918
C 0.926 -1.403 -3.604
H -1.036 0.923 -0.778
H -2.187 1.462 4.593
C 0.370 -0.541 -1.286
H 1.932 -2.026 -0.866
C 1.236 -1.290 -0.504
H 1.532 -1.282 1.710
C 1.032 -0.906 0.835
C -1.614 2.129 3.952
SMILES: CC#Cc1ccc(C(C)=O)[nH]1